Heats of reaction, calculated (isolated molecules, 298.15 K, machine-learned potential, ±0.6 kcal/mol)

reaction	ΔH (kcal/mol)
NCC1CCN(CN)C1 + ClCl → NCC1CCN(C(N)Cl)C1 + Cl	-38.3
NCC1CCN(CN)C1 + C → CC1CCN(CN)C1 + CN	4.9